## Torsional energies of N/C=C/c1ccc(Cl)cc1, calculated (isolated molecules, the rest relaxed at each angle, atoms numbered as in the SMILES, hydrogens last, ±0.4 kJ/mol)

C2-C3-C4-C5 angle (degrees),relative energy (kJ/mol)
0,0.4
30,0.6
60,8.1
90,15.2
120,8.0
150,0.6
180,0.4
210,0.6
240,8.0
270,15.2
300,8.1
330,0.6